Geometry (calculated, gas phase, Å, at the energy minimum):

21
C8H10ClNS
N 0.4194 1.5064 1.0766
C -2.9539 -0.9077 -0.9990
C -1.6254 -1.0598 -0.5239
H 1.6540 2.8310 2.0821
H 0.9134 -1.1557 -1.6788
H 2.5061 1.8042 0.9236
S -2.2174 1.4074 -0.1825
C 1.7342 -0.9753 -0.9919
C -3.3953 0.3803 -0.8755
H 2.4343 -1.8042 -1.0343
H 2.0922 -0.5576 1.0783
H 0.7809 -1.6855 0.7666
H -4.3570 0.7752 -1.1568
Cl 2.6041 0.4566 -1.6143
C 1.7081 1.8294 1.6665
H 1.9661 1.1416 2.4749
H -3.5486 -1.7098 -1.4069
C -1.0920 0.1136 -0.0468
C 1.2425 -0.7538 0.4294
H -1.0965 -2.0010 -0.5242
C 0.2308 0.3648 0.5369

Structure: C/N=C(\CCCl)c1cccs1

12
C4H5ClO2
O -1.4208 2.0177 0.8569
H -1.6067 -0.3483 -0.2471
C -0.5131 1.4143 0.0632
C 0.4621 -0.7838 -0.5946
H 1.0996 -2.0409 0.9966
C 1.2081 -1.7256 -0.0303
H 0.6310 -0.5009 -1.6243
Cl 2.4486 -2.5664 -0.8824
H -0.6378 -0.3709 1.2065
O 0.2558 2.0228 -0.6302
C -0.6247 -0.0857 0.1551
H -1.3020 2.9676 0.7307

Structure: O=C(O)C/C=C/Cl

20
C9H8F2O
C -2.0257 0.6461 1.0728
F -3.3377 0.3658 1.2786
H 1.7970 0.9970 -2.9088
C -0.0101 -0.0623 -0.2424
C 1.5823 0.6781 -1.8990
C 2.6035 0.6041 -0.9587
F -1.9709 1.8614 0.4712
H -1.3269 -2.6174 0.1314
H -0.5152 0.4152 -2.2705
H 0.8049 -0.4679 1.7055
C -1.4302 -0.4014 0.1556
C 0.2808 0.3469 -1.5414
H -2.0539 -0.4437 -0.7396
C 2.3196 0.1963 0.3398
H 3.1093 0.1358 1.0747
H 3.6153 0.8619 -1.2366
C 1.0192 -0.1405 0.6961
H -1.5328 0.7119 2.0398
O -1.4934 -1.9250 2.0125
C -1.4351 -1.7624 0.8190

Structure: O=C[C@H](c1ccccc1)C(F)F

18
C8H8N2
C 1.0484 -1.5693 1.0627
H -1.3017 -1.9511 -2.8675
H 1.0535 2.4901 0.1270
H 1.3982 2.5785 1.8572
N -1.2560 0.6688 -0.7504
H -2.2223 0.3310 -2.5277
C -1.0285 -1.3756 -1.9963
C 1.1788 1.9012 1.0342
N 1.7823 -1.9500 1.8741
C 0.1465 -1.0869 0.0590
H 0.2697 -2.8674 -1.1368
H -0.9323 1.7692 1.4689
C -0.4242 0.1911 0.1792
C -0.1626 -1.8819 -1.0426
H 2.0360 1.2416 0.9022
C -1.5429 -0.0994 -1.8035
H 0.0459 0.5128 2.2352
C -0.0888 1.0973 1.3250

Structure: CCc1ncccc1C#N

21
C7H12O2
H 0.4267 1.6948 -1.4090
H 2.4604 2.8843 0.5585
H -2.7498 -1.8004 0.2274
C 1.7305 2.1781 0.1809
H 1.4217 3.2408 -1.5970
H -1.6264 -2.7899 -0.6762
H 0.7971 -1.0472 2.1731
H 2.3823 0.4967 1.3178
C 0.1916 -0.9271 1.2827
H 1.0464 1.3989 2.0402
O 0.5254 0.1413 0.4944
H 0.3026 -0.5397 -1.3538
H -1.7143 0.2531 -0.7472
H -0.8827 -2.5956 1.7091
C -1.7303 -1.8266 -0.1704
H -2.4090 -0.8460 -1.9394
C 1.1586 2.3779 -1.0036
C 1.4529 1.0309 1.0923
O -0.4011 -0.8022 -1.9552
C -0.7780 -1.7931 0.9902
C -1.6047 -0.7291 -1.2147

Structure: C=CCO/C=C\CCO

23
C7H14OS
H -1.6764 2.6981 -0.5147
H 1.9970 -0.5898 1.8814
C -0.4618 1.6482 -2.0303
O -2.2120 0.2337 -0.1588
H 1.8566 -1.7837 3.1652
H 0.2208 2.3444 -2.5139
H -0.8563 0.9055 1.2523
H 1.1398 0.1572 -2.3557
H -0.4874 -0.4974 -2.4216
H 0.0597 -2.9705 1.9202
H 1.1326 0.2804 0.0133
C 0.1471 0.2306 -1.9167
S 0.0365 -1.8425 -0.1185
H -0.4038 -1.2980 2.1760
C -0.7829 2.0819 -0.5895
C 0.1898 -0.0699 -0.4097
H -1.3715 1.6164 -2.6246
C 1.7385 -1.6259 2.0931
H -2.1288 -0.7268 -0.0966
H 0.0504 2.6381 -0.1565
C 0.3146 -1.9415 1.6682
H 2.4454 -2.2653 1.5680
C -0.9481 0.7766 0.1694

Structure: CCS[C@H]1CCC[C@H]1O